Reaction energies, calculated (gas phase, 298.15 K, ±4 kJ/mol):

| reaction | type | reaction enthalpy (kJ/mol) | ΔG (kJ/mol) |
| --- | --- | --- | --- |
| COC(=O)c1cccc(C(=O)NCC(=O)O)c1 + C = COC=O + Cc1cccc(C(=O)NCC(=O)O)c1 | exchange of groups with methane | 39 | 26 |
| COC(=O)c1cccc(C(=O)NCC(=O)O)c1 + C = CCNC(=O)c1cccc(C(=O)OC)c1 + O=CO | exchange of groups with methane | 35 | 26 |
| COC(=O)c1cccc(C(=O)NCC(=O)O)c1 + O = CO + O=C(O)CNC(=O)c1cccc(C(=O)O)c1 | hydrolysis of the C(=O)-O bond | 25 | 23 |
| COC(=O)c1cccc(C(=O)NCC(=O)O)c1 + O = COC(=O)c1cccc(C(=O)O)c1 + NCC(=O)O | hydrolysis of the C(=O)-N bond | 21 | 12 |
| COC(=O)c1cccc(C(=O)NCC(=O)O)c1 + ClCl = COC(=O)c1cccc(C(=O)NCC(=O)O)c1Cl + Cl | chlorination of the aromatic ring | -87 | -84 |
| COC(=O)c1cccc(C(=O)NCC(=O)O)c1 + ClCl = COC(=O)c1cccc(C(=O)NC(Cl)C(=O)O)c1 + Cl | chlorination of a saturated carbon | -111 | -107 |
| COC(=O)c1cccc(C(=O)NCC(=O)O)c1 + O[N+](=O)[O-] = COC(=O)c1cc(C(=O)NCC(=O)O)cc([N+](=O)[O-])c1 + O | nitration of the aromatic ring with nitric acid | -120 | -114 |
| COC(=O)c1cccc(C(=O)NCC(=O)O)c1 = CNC(=O)c1cccc(C(=O)OC)c1 + O=C=O | loss of carbon dioxide | -26 | -74 |